Calculated proton affinities (gas phase, 298.15 K, ±2 kJ/mol)

**CCOC(=S)CC(F)F**

ion formed: atom | proton affinity (kJ/mol)
- CCOC(=[SH+])CC(F)F: S | 843
- CC[OH+]C(=S)CC(F)F: O | 752

**CCOC(=S)CCCO**

- CCOC(=[SH+])CCCO: S | 885

**CCOC(=S)CSC**

- CCOC(=[SH+])CSC: S | 876
- CCOC(=S)C[SH+]C: S | 836
- CC[OH+]C(=S)CSC: O | 787

**COC(=O)CC(=S)OC**

- COC(=[OH+])CC(=S)OC: O | 875
- COC(=O)CC(=[SH+])OC: S | 873
- COC(=S)CC(=O)[OH+]C: O | 768

**COC(=O)COC(C)=S**

- COC(=O)COC(C)=[SH+]: S | 852
- COC(=[OH+])COC(C)=S: O | 842
- COC(=O)C[OH+]C(C)=S: O | 761

**COC(=S)CB(O)O**

- COC(=[SH+])CB(O)O: S | 859
- C[OH+]C(=S)CB(O)O: O | 785

**COC(=S)CC(=O)O**

- COC(=[SH+])CC(=O)O: S | 858
- COC(=S)CC(O)=[OH+]: O | 853

**COC(=S)CC(C)C**

- COC(=[SH+])CC(C)C: S | 863
- C[OH+]C(=S)CC(C)C: O | 748